**Electron affinities of radicals (computed, gas phase, 298.15 K, machine-learned potential, ±1.9 kJ/mol)**

radical: anion, electron affinity (kJ/mol)
[NH]C1CCCC1C1CC1: [NH-]C1CCCC1C1CC1, 86
[NH]C1CCCC1N: [NH-]C1CCCC1N, 104
[NH]C1CCCC1F: [NH-]C1CCCC1F, 111
[NH]CC1CCCC1C=O: [NH-]CC1CCCC1C=O, 114
[NH]C1CCCC1C=O: [NH-]C1CCCC1C=O, 129
[NH]C1CCCC1[N+](=O)[O-]: [NH-]C1CCCC1[N+](=O)[O-], 160
NC1CCC[C]1C=O: NC1CCC[C-]1C=O, 171
NCC1CCC[C]1C=O: NCC1CCC[C-]1C=O, 176
NC1CCCC1[O]: NC1CCCC1[O-], 204
NC1CCCC1[S]: NC1CCCC1[S-], 222